Conformers (calculated, isolated molecules, atoms numbered as in the SMILES, hydrogens last, from a machine-learned potential, ±0.4 kJ/mol)

C#CC/C=C/N[C@@H](C=C)C(=O)OC:

conformer	shape	relative energy (kJ/mol)
1	C2-C3-C4-C5 1°; C4-C5-N6-C7 14°; C5-N6-C7-C8 62°; N6-C7-C8-C9 -135°; N6-C7-C10-O11 -30°	0.0
2	C2-C3-C4-C5 123°; C4-C5-N6-C7 14°; C5-N6-C7-C8 61°; N6-C7-C8-C9 -134°; N6-C7-C10-O11 -30°	1.6
3	C2-C3-C4-C5 0°; C4-C5-N6-C7 -18°; C5-N6-C7-C8 87°; N6-C7-C8-C9 1°; N6-C7-C10-O11 180°	2.4
4	C2-C3-C4-C5 -122°; C4-C5-N6-C7 -155°; C5-N6-C7-C8 62°; N6-C7-C8-C9 9°; N6-C7-C10-O11 -23°	4.5
5	C2-C3-C4-C5 118°; C4-C5-N6-C7 -17°; C5-N6-C7-C8 86°; N6-C7-C8-C9 0°; N6-C7-C10-O11 -180°	4.9

C#CC/C=C\N[C@@H](C=C)C(=O)OC:

conformer	shape	relative energy (kJ/mol)
1	C2-C3-C4-C5 56°; C4-C5-N6-C7 -163°; C5-N6-C7-C8 66°; N6-C7-C8-C9 9°; N6-C7-C10-O11 -22°	0.0
2	C2-C3-C4-C5 -54°; C4-C5-N6-C7 167°; C5-N6-C7-C8 82°; N6-C7-C8-C9 6°; N6-C7-C10-O11 3°	2.2
3	C2-C3-C4-C5 178°; C4-C5-N6-C7 164°; C5-N6-C7-C8 84°; N6-C7-C8-C9 5°; N6-C7-C10-O11 2°	5.4
4	C2-C3-C4-C5 149°; C4-C5-N6-C7 -150°; C5-N6-C7-C8 55°; N6-C7-C8-C9 -122°; N6-C7-C10-O11 -29°	7.7